# Isomers, computed (isolated molecules, 298.15 K)

## C9H13ClO (±0.009 eV)

isomer: relative enthalpy (eV)
OCC[C@@H]1C=C[C@@H](CCl)C=C1: 0.011
OCC[C@@H]1C=C[C@H](CCl)C=C1: 0.000

## C8H13NO3 (±0.01 eV)

C=C[C@H](OC/C=C/OC)C(N)=O: 0.000
C=C[C@H](OC/C=C\OC)C(N)=O: 0.070

## C7H11BN2O2 (±0.01 eV)

C=C[C@H](CC#N)N/C=C\B(O)O: 0.000
C=C[C@H](CC#N)N/C=C/B(O)O: 0.023

## C9H11NO2 (±0.02 eV)

CC#CCC(=O)C[C@H](O)CC#N: 1.539
O=C(CCO)Cc1ccncc1: 0.000

## C10H12BN3O2 (±0.011 eV)

N#Cn1ncc2c1[C@H](B(O)O)[C@H]1CCC[C@@H]21: 0.007
N#Cn1ncc2c1[C@H](B(O)O)[C@H]1CCC[C@H]21: 0.531
N#Cn1ncc2c1[C@H](B(O)O)[C@@H]1CCC[C@H]21: 0.000

## C13H9F3O2 (±0.03 eV)

CC(=O)c1cc(OC(F)(F)F)cc2ccccc12: 0.000
CC(=O)c1ccc(-c2ccc(C(F)(F)F)cc2)o1: 0.422

## C6H9FO (±0.008 eV)

COC/C=C\C=C\F: 0.078
COC/C=C/C=C/F: 0.009
COC/C=C/C=C\F: 0.000
COC/C=C\C=C/F: 0.066

## C4H7NO (±0.007 eV)

C=C/C=[N+](/C)[O-]: 0.000
C=C/C=[N+](\C)[O-]: 0.136